# Computed acidities (gas phase, 298.15 K, ±2 kJ/mol)

## OCc1csc(C2CC2)n1

{"ion_formed": "[O-]Cc1csc(C2CC2)n1", "atom": "O", "deprotonation_enthalpy_kj_per_mol": 1546}

## CC(=O)Nc1ccc(C#N)o1

{"ion_formed": "CC(=O)[N-]c1ccc(C#N)o1", "atom": "N", "deprotonation_enthalpy_kj_per_mol": 1383}
{"ion_formed": "[CH2-]C(=O)Nc1ccc(C#N)o1", "atom": "C", "deprotonation_enthalpy_kj_per_mol": 1485}

## C=CC(B(O)O)S(C)=O

{"ion_formed": "C=C[C-](B(O)O)S(C)=O", "atom": "C", "deprotonation_enthalpy_kj_per_mol": 1448}
{"ion_formed": "C=CC(B([O-])O)S(C)=O", "atom": "O", "deprotonation_enthalpy_kj_per_mol": 1454}
{"ion_formed": "C=CC(B(O)O)S([CH2-])=O", "atom": "C", "deprotonation_enthalpy_kj_per_mol": 1522}

## CCCNC(=O)OCCc1ccccc1

{"ion_formed": "CCC[N-]C(=O)OCCc1ccccc1", "atom": "N", "deprotonation_enthalpy_kj_per_mol": 1495}

## OCn1cnnc1

{"ion_formed": "[O-]Cn1cnnc1", "atom": "O", "deprotonation_enthalpy_kj_per_mol": 1450}

## NC(=O)c1nc2ccc(N)cc2[nH]1

{"ion_formed": "NC(=O)c1nc2ccc(N)cc2[n-]1", "atom": "N", "deprotonation_enthalpy_kj_per_mol": 1425}
{"ion_formed": "[NH-]C(=O)c1nc2ccc(N)cc2[nH]1", "atom": "N", "deprotonation_enthalpy_kj_per_mol": 1482}
{"ion_formed": "[NH-]c1ccc2nc(C(N)=O)[nH]c2c1", "atom": "N", "deprotonation_enthalpy_kj_per_mol": 1495}